# Isomers, computed (gas phase, 298.15 K, machine-learned potential, ±3 kJ/mol)

## C9H9ClN2O3S2

isomer: ΔH relative to the lowest isomer listed (kJ/mol)
CS(=O)(=O)c1nc(Cl)[nH]c1SCc1ccoc1: 0.0
C#CO[C@H](CCl)S(=O)(=O)c1nc2c([nH]1)SCC2: 228.4

## C10H18O2

CC[C@H]1C[C@@H](C(C)(C)C)C(=O)O1: 0.0
CC[C@@H]1CC[C@@H](C(=O)OC)CC1: 15.4
COC[C@H]1C=CCC[C@@H]1CCO: 171.1
COC[C@@H]1CC[C@@H]([C@H]2CO2)CC1: 214.5